Proton affinity by substituent (computed, isolated molecules, 298.15 K, ±0.5 kcal/mol):

substituent: molecule, product, proton affinity (kcal/mol)
- nitro: NC(C[N+](=O)[O-])C[N+](=O)[O-], [NH3+]C(C[N+](=O)[O-])C[N+](=O)[O-], 208.6
- trifluoromethyl: NC(C[N+](=O)[O-])CC(F)(F)F, [NH3+]C(C[N+](=O)[O-])CC(F)(F)F, 209.8
- mercapto: NC(CS)C[N+](=O)[O-], [NH3+]C(CS)C[N+](=O)[O-], 214.3
- ethyl: CCCC(N)C[N+](=O)[O-], CCCC([NH3+])C[N+](=O)[O-], 216.9
- isopropyl: CC(C)CC(N)C[N+](=O)[O-], CC(C)CC([NH3+])C[N+](=O)[O-], 217.7
- methylsulfonyl: CS(=O)(=O)CC(N)C[N+](=O)[O-], CS(=O)(=O)CC([NH3+])C[N+](=O)[O-], 218.2
- vinyl: C=CCC(N)C[N+](=O)[O-], C=CCC([NH3+])C[N+](=O)[O-], 218.4
- hydroxymethyl: NC(CCO)C[N+](=O)[O-], [NH3+]C(CCO)C[N+](=O)[O-], 225.1